**Calculated reaction enthalpies from bond strengths (gas phase, 298.15 K, bond dissociation enthalpies in kJ/mol, machine-learned potential, ±1.9 kJ/mol)**

O=C1CC([SiH3])N1 + ClCl (chlorine) → Cl (hydrogen chloride) + O=C1CC([SiH3])(Cl)N1; broken H-C in O=C1CC([SiH3])N1 375.5, Cl-Cl in ClCl (chlorine) 242.0; formed H-Cl in Cl (hydrogen chloride) 431.1, C-Cl in O=C1CC([SiH3])(Cl)N1 319.8; ΔH 617.5 - 750.9 = -133.4 kJ/mol